Conformers of N#Cc1ccccc1C1CC1 (computed, gas phase, atoms numbered as in the SMILES, hydrogens last, ±0.4 kJ/mol)

| conformer | shape | relative energy (kJ/mol) |
| --- | --- | --- |
| 1 | C7-C8-C9-C10 -30° | 0.0 |
| 2 | C7-C8-C9-C10 -143° | 3.9 |